# Bonds broken and formed (computed, isolated molecules, 298.15 K, bond dissociation enthalpies in kcal/mol, from a machine-learned potential, ±0.5 kcal/mol)

CC#CCC(CO)SC + hydrogen, [H][H] → CSCCO + CC#CC
Broken: C-C in CC#CCC(CO)SC 72.1, H-H in hydrogen, [H][H] 104.1
Formed: C-H in CSCCO 94.1, C-H in CC#CC 90.8
ΔH = 176.2 - 184.9 = -8.7 kcal/mol